## Effects of one substituent, calculated (isolated molecules)

### Length of the C-N bond

substituent: molecule | length of the C-N bond (Å)
hydroxy: CNS(=O)(=O)CO | 1.459
cyano: CNS(=O)(=O)CC#N | 1.460
methoxycarbonyl: CNS(=O)(=O)CC(=O)OC | 1.460
carbamoyl: CNS(=O)(=O)CC(N)=O | 1.462
methylsulfonyl: CNS(=O)(=O)CS(C)(=O)=O | 1.462

### Length of the C=S bond

substituent: molecule | length of the C=S bond (Å)
chloro: OCNC(=S)NCl | 1.662
H: NC(=S)NCO | 1.664
4-nitrophenyl: O=[N+]([O-])c1ccc(NC(=S)NCO)cc1 | 1.666
2-thienyl: OCNC(=S)Nc1cccs1 | 1.669
dimethylphosphino: CP(C)NC(=S)NCO | 1.671

### Length of the N-S bond

substituent: molecule | length of the N-S bond (Å)
carboxy: CN(C)CNS(=O)(=O)c1cccc(C(=O)O)c1 | 1.622
methoxy: COc1cccc(S(=O)(=O)NCN(C)C)c1 | 1.625
vinyl: C=Cc1cccc(S(=O)(=O)NCN(C)C)c1 | 1.626
isopropyl: CC(C)c1cccc(S(=O)(=O)NCN(C)C)c1 | 1.626
acetyl: CC(=O)c1cccc(S(=O)(=O)NCN(C)C)c1 | 1.642